Distorted molecules, calculated positions (Å) and forces (eV/Å, ±0.009). Atoms in the order of the SMILES, hydrogens last

C=C[SiH2]CC(=O)OC:

Energy above the relaxed shape: 4.483 eV

C1: at (0.485, 1.596, 2.068); force (-3.570, -4.483, 0.460)
C2: at (-0.249, 0.382, 2.547); force (3.678, 7.139, -7.026)
Si3: at (-1.243, -0.337, 1.305); force (-0.544, -3.739, -2.014)
C4: at (-1.239, 0.380, -0.475); force (1.247, -10.901, -0.111)
C5: at (0.014, 0.027, -1.223); force (0.922, 14.735, 4.675)
O6: at (0.829, 1.130, -1.207); force (-2.074, -5.499, -0.777)
O7: at (0.156, -1.017, -1.749); force (2.888, -7.360, -3.183)
C8: at (1.538, -1.216, -2.402); force (-2.558, -5.701, 3.293)
H9: at (0.458, 1.999, 1.062); force (-0.183, -0.831, -0.326)
H10: at (0.934, 2.277, 2.689); force (1.248, 1.032, 2.021)
H11: at (-0.251, 0.220, 3.491); force (0.136, -1.199, 6.117)
H12: at (-0.818, -1.872, 1.127); force (-0.249, 1.435, 0.047)
H13: at (-2.615, -0.549, 1.752); force (-0.482, 0.382, 0.095)
H14: at (-2.081, -0.220, -0.931); force (0.592, 0.181, 0.529)
H15: at (-1.592, 1.229, -0.411); force (-2.178, 8.867, -0.126)
H16: at (1.502, -0.503, -3.031); force (0.039, 4.330, -5.346)
H17: at (2.365, -0.992, -1.789); force (0.482, -0.217, 1.477)
H18: at (1.421, -2.298, -2.737); force (0.608, 1.831, 0.194)

Bond to hydrogen, length, relaxed length, force on H away from its neighbour:
C1–H9 1.084 1.083 -0.002
C1–H10 1.025 1.083 2.456
C2–H11 0.958 1.087 6.231
Si3–H12 1.603 1.478 -1.446
Si3–H13 1.458 1.478 0.427
C4–H14 1.130 1.090 -0.751
C4–H15 0.922 1.089 8.993
C8–H16 0.951 1.087 6.777
C8–H17 1.054 1.087 1.192
C8–H18 1.139 1.084 -1.859

O[C@@H]1CC[C@H]([C@H]2CO2)C1:

Energy above the relaxed shape: 0.247 eV

O1: at (-1.957, 0.190, -0.939); force (-0.016, -0.013, -0.022)
C2: at (-1.148, -0.972, -0.864); force (0.127, 0.177, 0.308)
C3: at (-1.214, -1.607, 0.521); force (0.377, -0.139, 0.678)
C4: at (-0.295, -0.732, 1.437); force (-2.319, 2.790, -4.800)
C5: at (0.799, -0.212, 0.407); force (0.095, -0.340, 0.656)
C6: at (1.015, 1.267, 0.582); force (-0.064, -0.068, 0.087)
C7: at (1.402, 2.188, -0.480); force (0.003, 0.003, -0.039)
O8: at (0.039, 2.125, -0.033); force (-0.022, 0.021, 0.003)
C9: at (0.337, -0.645, -1.003); force (-0.082, -0.016, 0.158)
H10: at (-1.423, 0.955, -0.690); force (0.015, 0.007, 0.006)
H11: at (-1.497, -1.645, -1.646); force (-0.014, -0.029, 0.030)
H12: at (-0.795, -2.615, 0.473); force (-0.085, -0.070, -0.074)
H13: at (-2.237, -1.673, 0.887); force (0.009, -0.005, -0.007)
H14: at (-0.910, 0.168, 1.695); force (0.516, -0.723, 0.225)
H15: at (0.068, -1.181, 2.255); force (1.315, -1.630, 2.858)
H16: at (1.740, -0.704, 0.658); force (0.126, 0.057, -0.100)
H17: at (1.249, 1.568, 1.599); force (0.006, -0.003, -0.023)
H18: at (1.911, 3.109, -0.226); force (-0.004, -0.007, 0.004)
H19: at (1.569, 1.818, -1.482); force (0.004, 0.003, 0.003)
H20: at (0.500, 0.106, -1.775); force (0.002, 0.000, 0.042)
H21: at (0.876, -1.543, -1.303); force (0.012, -0.014, 0.006)

Bond to hydrogen, length, relaxed length, force on H away from its neighbour:
O1–H10 0.966 0.966 0.015
C2–H11 1.089 1.089 0.001
C3–H12 1.093 1.093 0.035
C3–H13 1.089 1.089 -0.011
C4–H14 1.120 1.091 -0.812
C4–H15 1.001 1.089 3.543
C5–H16 1.091 1.091 0.060
C6–H17 1.086 1.086 -0.021
C7–H18 1.083 1.083 -0.007
C7–H19 1.081 1.081 -0.003
C9–H20 1.089 1.089 -0.029
C9–H21 1.089 1.089 0.016